**Reaction energies, computed (gas phase, 298.15 K, from a machine-learned potential, ±0.03 eV)**

{"reaction": "COC(=O)c1ccc(F)o1 + water, O = methanol, CO + O=C(O)c1ccc(F)o1", "type": "hydrolysis of the C(=O)-O bond", "delta_h_ev": 0.224, "delta_g_ev": 0.176, "log10_k": -3.0}
{"reaction": "COC(=O)c1ccc(F)o1 + chlorine, ClCl = COC(=O)c1oc(F)cc1Cl + hydrogen chloride, Cl", "type": "chlorination of the aromatic ring", "delta_h_ev": -1.048, "delta_g_ev": -1.028, "log10_k": 17.4}
{"reaction": "COc1ccc(C=O)o1 + methane, C = formaldehyde, C=O + COc1ccc(C)o1", "type": "exchange of groups with methane", "delta_h_ev": 0.509, "delta_g_ev": 0.443, "log10_k": -7.5}
{"reaction": "COc1ccc(C=O)o1 + chlorine, ClCl = COc1oc(C=O)cc1Cl + hydrogen chloride, Cl", "type": "chlorination of the aromatic ring", "delta_h_ev": -1.047, "delta_g_ev": -1.048, "log10_k": 17.7}